**Calculated proton affinities (isolated molecules, 298.15 K, machine-learned potential, ±2 kJ/mol)**

O=CC(=O)C=CCO

ion formed,atom,proton affinity (kJ/mol)
O=CC(=[OH+])C=CCO,O,829
O=C(C=[OH+])C=CCO,O,783

O=CC=CC(O)B(O)O

ion formed,atom,proton affinity (kJ/mol)
OB(O)C(O)C=CC=[OH+],O,850
O=CC=CC([OH2+])B(O)O,O,809
O=CC=CC(O)B(O)[OH2+],O,793